Bonds broken and formed (calculated, gas phase, 298.15 K, bond dissociation enthalpies in kcal/mol, ±0.6 kcal/mol)

CP(C)(=O)c1cccc(CCl)c1 + hydrogen sulfide (S) → SCCl + dimethylphosphorylbenzene (CP(C)(=O)c1ccccc1)
Broken: C-C in CP(C)(=O)c1cccc(CCl)c1 100.7, S-H in hydrogen sulfide (S) 90.9
Formed: C-S in SCCl 71.1, C-H in dimethylphosphorylbenzene (CP(C)(=O)c1ccccc1) 112.7
ΔH = 191.6 - 183.8 = 7.8 kcal/mol

CP(C)(=O)c1cccc(Cl)c1 + chloromethane (CCl) → Cc1cc(Cl)cc(P(C)(C)=O)c1 + hydrogen chloride (Cl)
Broken: C-H in CP(C)(=O)c1cccc(Cl)c1 112.9, C-Cl in chloromethane (CCl) 83.6
Formed: C-C in Cc1cc(Cl)cc(P(C)(C)=O)c1 103.9, H-Cl in hydrogen chloride (Cl) 103.0
ΔH = 196.5 - 206.9 = -10.4 kcal/mol

CP(C)(=O)c1cccc(F)c1 + hydrogen fluoride (F) → fluorine (FF) + dimethylphosphorylbenzene (CP(C)(=O)c1ccccc1)
Broken: F-C in CP(C)(=O)c1cccc(F)c1 126.2, F-H in hydrogen fluoride (F) 136.3
Formed: F-F in fluorine (FF) 38.3, C-H in dimethylphosphorylbenzene (CP(C)(=O)c1ccccc1) 112.7
ΔH = 262.5 - 151.0 = 111.5 kcal/mol